Computed reaction energies (gas phase, 298.15 K, from a machine-learned potential, ±3 kJ/mol)

reaction: type; heat of reaction (kJ/mol); Gibbs energy of reaction (kJ/mol)
COC(=O)CCC(C#N)CC(N)=O + water (O) ⇌ COC(=O)CCC(CC(N)=O)C(N)=O: addition of water to the C≡N bond; -74.1; -26.3
COC(=O)CCC(CC(C)(C)C)SC + water (O) ⇌ methanol (CO) + CSC(CCC(=O)O)CC(C)(C)C: hydrolysis of the C(=O)-O bond; 24.3; 21.1
COC(=O)CCC(CC(C)C)C(C)=O + hydrogen cyanide (C#N) ⇌ COC(=O)CCC(CC(C)C)C(C)(O)C#N: addition of hydrogen cyanide to the carbonyl group; -47.5; 7.8
COC(=O)CCC(CS(C)(=O)=O)N(C)C + methane (C) ⇌ CCCC(=O)OC + CN(C)CCS(C)(=O)=O: exchange of groups with methane; 10.2; -0.8
COC(=O)CCC(F)CBr + ammonia (N) ⇌ COC(=O)CCC(F)CN + hydrogen bromide (Br): exchange of bromine for amino; 19.5; 20.2
COC(CCC(F)(F)F)COC(C)=O + chlorine (ClCl) ⇌ COC(CCC(F)(F)F)C(Cl)OC(C)=O + hydrogen chloride (Cl): chlorination of a saturated carbon; -120.5; -119.0
COC(CCC(N)=O)CC1CC1 + hydrogen ([H][H]) ⇌ COC(CCC(N)=O)CC(C)C: opening of the three-membered ring with hydrogen; -154.8; -119.6
COC(CCCl)Cc1ccccc1 ⇌ C=CC(Cc1ccccc1)OC + hydrogen chloride (Cl): loss of hydrogen chloride; 66.5; 20.1
COC(CN)CCF + chlorine (ClCl) ⇌ NCC(CCF)OCCl + hydrogen chloride (Cl): chlorination of a saturated carbon; -133.8; -130.5
COC(CN)CCO + chlorine (ClCl) ⇌ COC(CN)C(Cl)CO + hydrogen chloride (Cl): chlorination of a saturated carbon; -125.2; -126.4
COC(CO)CCCN + methane (C) ⇌ ethanol (CCO) + COCCCCN: exchange of groups with methane; 28.0; 17.4
COC(CO)CCc1ccccc1 + chlorine (ClCl) ⇌ COC(CO)CCc1cccc(Cl)c1 + hydrogen chloride (Cl): chlorination of the aromatic ring; -131.8; -125.6